Proton affinities, computed (isolated molecules, 298.15 K, ±2 kJ/mol)

O=C(NCF)c1cccc(C(F)(F)F)c1

ion formed: atom | proton affinity (kJ/mol)
[OH+]=C(NCF)c1cccc(C(F)(F)F)c1: O | 850.2

NC1C=CCCC1

[NH3+]C1C=CCCC1: N | 934.4

O=P(O)(O)c1ccc(Br)cc1

OP(O)(=[OH+])c1ccc(Br)cc1: O | 866.5
O=P(O)([OH2+])c1ccc(Br)cc1: O | 736.5

COc1cc2cccc(Br)c2[nH]1

C[OH+]c1cc2cccc(Br)c2[nH]1: O | 741.9

N#CC1CCCCC1C(F)(F)F

[NH+]#CC1CCCCC1C(F)(F)F: N | 803.1